# Isomers (calculated, gas phase, 298.15 K)

## C7H10N2O4 (±0.02 eV)

isomer: ΔH relative to the lowest isomer listed (eV)
COC(=O)C[C@](N)(C#N)C(=O)OC: 1.583
CC(=O)NC[C@](O)(C#N)CC(=O)O: 0.665
CC(=O)N[C@H]1COC(=O)[C@@H]1C(N)=O: 0.000
CC(=O)OC[C@](N)(C#N)OC(C)=O: 1.188
C=C(CO/C=C/[N+](=O)[O-])NC(C)=O: 5.236

## C12H14N2O2 (±0.011 eV)

C=C[C@H](N/C=C/CC(=O)O)c1ccncc1: 0.034
C=C[C@H](N/C=C\CC(=O)O)c1ccncc1: 0.000